## Tautomeric equilibria, calculated (isolated molecules, 298.15 K, ±0.4 kcal/mol)

tautomer A: tautomer B, ΔH (A to B) (kcal/mol), ΔG (A to B) (kcal/mol)
COC=C(C)O: COCC(C)=O, -7.2, -7.7
C=C(O)COC: COCC(C)=O, -10.1, -11.2
C=CC(=CO)CF: C=CC(C=O)CF, -3.2, -3.9
O=NCC1NCCS1: ON=CC1NCCS1, -14.6, -14.5
OC(O)=CC=CCF: O=C(O)CC=CCF, -19.6, -19.6
O=C(C=CO)CBr: O=CCC(=O)CBr, 4.0, 3.0
O=CC=C(O)CBr: O=CCC(=O)CBr, 3.1, 2.0
O=CCC(O)=CBr: O=CCC(=O)CBr, -7.3, -7.3
OC=CC(O)=CBr: O=CCC(=O)CBr, -8.5, -9.5
C=NCC=C(O)O: C=NCCC(=O)O, -21.7, -21.9
CC(O)=CC1=NOCC1: CC(=O)CC1=NOCC1, 0.1, -1.1
C=C(O)C=C1CCON1: CC(=O)CC1=NOCC1, -23.4, -24.8
CC(=O)C=C1CCON1: CC(=O)CC1=NOCC1, -7.1, -7.7
CC(O)=CC1=CCON1: CC(=O)CC1=NOCC1, -18.8, -20.1
CC=CC=C(O)CCl: CCC=CC(=O)CCl, -6.0, -6.1
CC=CCC(=O)CCl: CCC=CC(=O)CCl, -1.3, -1.1
CC=CCC(O)=CCl: CCC=CC(=O)CCl, -7.4, -7.6
CCC=CC(O)=CCl: CCC=CC(=O)CCl, -5.0, -5.5
O=NC(S)CCO: OCCC(S)=NO, -21.0, -20.1
OCC=C(S)NO: OCCC(S)=NO, -19.5, -18.7
OCCC(=S)NO: OCCC(S)=NO, 0.8, 0.4
O=C(CCl)CC=CO: O=CCCC(=O)CCl, -8.4, -9.0
OC=CCC(O)=CCl: O=CCCC(=O)CCl, -15.6, -16.4
OC=CC=C(O)CCl: O=CCCC(=O)CCl, -13.4, -14.3
O=CCCC(O)=CCl: O=CCCC(=O)CCl, -8.0, -8.0
CCCOC(O)C(=N)F: CCCOC(=O)C(N)F, -18.6, -18.7
CCCOC(O)=C(N)F: CCCOC(=O)C(N)F, -32.1, -32.2
[O-][N+](O)=CC#CC=CO: O=CCC#CC[N+](=O)[O-], -4.5, -6.1
O=CCC#CC=[N+]([O-])O: O=CCC#CC[N+](=O)[O-], -6.7, -6.8
O=[N+]([O-])CC#CC=CO: O=CCC#CC[N+](=O)[O-], 0.9, -0.1